Calculated electron affinities of radicals (isolated molecules, 298.15 K, ±2 kJ/mol)

radical: anion, electron affinity (kJ/mol)
- [NH]c1ccc(C(CO)CCCl)cc1: [NH-]c1ccc(C(CO)CCCl)cc1, 191
- [NH]c1ccc(CC(CO)C(F)(F)F)cc1: [NH-]c1ccc(CC(CO)C(F)(F)F)cc1, 199
- O=C(O)[CH]C(CO)C1CCC1: O=C(O)[CH-]C(CO)C1CCC1, 212
- Nc1ccc(C(C[O])CCCl)cc1: Nc1ccc(C(C[O-])CCCl)cc1, 223
- NCCC([SiH3])C[O]: NCCC([SiH3])C[O-], 232
- O=C[CH]C(CO)Cc1ccccc1: O=C[CH-]C(CO)Cc1ccccc1, 233
- Nc1ccc(CC(C[O])C(F)(F)F)cc1: Nc1ccc(CC(C[O-])C(F)(F)F)cc1, 235
- O=C[C](CO)CC(F)F: O=C[C-](CO)CC(F)F, 235
- [O]CC(Cc1ccc([N+](=O)[O-])cc1)c1ccco1: O=[N+]([O-])c1ccc(CC(C[O-])c2ccco2)cc1, 259
- [O]CC(C=O)CC(F)F: O=CC(C[O-])CC(F)F, 261
- [O]CC(CCl)C[N+](=O)[O-]: O=[N+]([O-])CC(C[O-])CCl, 263
- [O]C(=O)CC(CO)C1CCC1: O=C([O-])CC(CO)C1CCC1, 376